## Electron affinities of radicals (calculated, isolated molecules, 298.15 K, ±0.4 kcal/mol)

radical	anion	electron affinity (kcal/mol)
[NH]CCC(Cl)CN	[NH-]CCC(Cl)CN	30.3
[NH]CC(Cl)CCN	[NH-]CC(Cl)CCN	33.4
[O]C(=O)CC(Cl)Cl	O=C([O-])CC(Cl)Cl	91.6